Conformers (calculated, isolated molecules, atoms numbered as in the SMILES, hydrogens last, from a machine-learned potential, ±0.004 eV)

C[S@](=O)c1ccn[nH]1:

| conformer | shape | energy above the lowest (eV) |
| --- | --- | --- |
| 1 | C1-S2-C4-C5 -74° | 0.000 |
| 2 | C1-S2-C4-C5 62° | 0.138 |

CSc1cc(-c2ccc(Cl)cc2)[nH]n1:

| conformer | shape | energy above the lowest (eV) |
| --- | --- | --- |
| 1 | C1-S2-C3-C4 179°; C4-C5-C6-C7 -149° | 0.000 |
| 2 | C1-S2-C3-C4 -58°; C4-C5-C6-C7 -30° | 0.094 |